## Bonds broken and formed, computed (gas phase, 298.15 K, bond dissociation enthalpies in kJ/mol, ±1.9 kJ/mol)

CSCCCO + O -> CSCCC(O)O + [H][H]
Broken: C-H in CSCCCO 394, O-H in O 496
Formed: C-O in CSCCC(O)O 412, H-H in [H][H] 435
ΔH = 890 - 847 = 43 kJ/mol

N#CCC(Br)CO + OO -> O + N#CC(O)C(Br)CO
Broken: H-C in N#CCC(Br)CO 389, O-O in OO 210
Formed: H-O in O 496, C-O in N#CC(O)C(Br)CO 356
ΔH = 599 - 852 = -253 kJ/mol